Conformers (calculated, gas phase, atoms numbered as in the SMILES, hydrogens last, ±0.1 kcal/mol)

CC(C)CC(=O)OCN:

conformer,shape,relative energy (kcal/mol)
1,C1-C2-C4-C5 171°; C2-C4-C5-O6 -22°; C4-C5-O7-C8 177°; C5-O7-C8-N9 -179°; O7-C8-N9-H21 -61°,0.00
2,C1-C2-C4-C5 -180°; C2-C4-C5-O6 -118°; C4-C5-O7-C8 -179°; C5-O7-C8-N9 180°; O7-C8-N9-H21 61°,0.37

CC(C)CC(=O)OCS(C)(=O)=O:

conformer,shape,relative energy (kcal/mol)
1,C1-C2-C4-C5 179°; C2-C4-C5-O6 -119°; C4-C5-O7-C8 -179°; C5-O7-C8-S9 86°; O7-C8-S9-C10 -88°,0.00
2,C1-C2-C4-C5 -66°; C2-C4-C5-O6 -55°; C4-C5-O7-C8 180°; C5-O7-C8-S9 78°; O7-C8-S9-C10 -102°,0.12
3,C1-C2-C4-C5 -173°; C2-C4-C5-O6 66°; C4-C5-O7-C8 179°; C5-O7-C8-S9 -89°; O7-C8-S9-C10 81°,0.25
4,C1-C2-C4-C5 -67°; C2-C4-C5-O6 -21°; C4-C5-O7-C8 172°; C5-O7-C8-S9 -75°; O7-C8-S9-C10 108°,0.38
5,C1-C2-C4-C5 66°; C2-C4-C5-O6 35°; C4-C5-O7-C8 -176°; C5-O7-C8-S9 -90°; O7-C8-S9-C10 81°,0.53

CC(C)COC(=O)CCF:

conformer,shape,relative energy (kcal/mol)
1,C1-C2-C4-O5 -58°; C2-C4-O5-C6 -82°; C4-O5-C6-O7 -1°; O5-C6-C8-C9 -133°; C6-C8-C9-F10 67°,0.00
2,C1-C2-C4-O5 175°; C2-C4-O5-C6 177°; C4-O5-C6-O7 0°; O5-C6-C8-C9 142°; C6-C8-C9-F10 -69°,0.14
3,C1-C2-C4-O5 178°; C2-C4-O5-C6 -84°; C4-O5-C6-O7 -1°; O5-C6-C8-C9 180°; C6-C8-C9-F10 179°,0.17
4,C1-C2-C4-O5 175°; C2-C4-O5-C6 178°; C4-O5-C6-O7 0°; O5-C6-C8-C9 -179°; C6-C8-C9-F10 -180°,0.17
5,C1-C2-C4-O5 -63°; C2-C4-O5-C6 179°; C4-O5-C6-O7 0°; O5-C6-C8-C9 -179°; C6-C8-C9-F10 -180°,0.46